**Bonds broken and formed, calculated (isolated molecules, 298.15 K, bond dissociation enthalpies in kJ/mol, machine-learned potential, ±2 kJ/mol)**

OCC1CCCCC1Cl + hydrogen peroxide (OO) → OCC1C(O)CCCC1Cl + water (O); broken C-H in OCC1CCCCC1Cl 416, O-O in hydrogen peroxide (OO) 210; formed C-O in OCC1C(O)CCCC1Cl 403, H-O in water (O) 496; ΔH 626 - 899 = -273 kJ/mol

OCc1cc(C2CC2)[nH]n1 + methane (C) → CCc1cc(C2CC2)[nH]n1 + water (O); broken C-O in OCc1cc(C2CC2)[nH]n1 351, C-H in methane (C) 438; formed C-C in CCc1cc(C2CC2)[nH]n1 332, O-H in water (O) 496; ΔH 789 - 828 = -39 kJ/mol